# Geometry, calculated (gas phase, Å, at the energy minimum)

22
C6H11NO3S
N -0.8004 -0.3060 1.4338
C -1.1834 1.1129 -0.5132
C 1.3281 -1.0452 2.1938
C 0.2776 -0.9078 1.1375
H 2.5828 -1.5837 -0.1234
H 1.8451 -2.0015 2.1657
H 1.6251 -3.0723 0.1375
H 0.8467 -0.9204 3.1570
O -0.1610 1.7202 -0.3344
H -1.8578 -0.8835 -0.3238
C 1.6752 -2.1205 -0.3902
H 1.6603 -2.3057 -1.4586
O -2.0397 1.3730 -1.5137
H -2.4144 2.5304 -3.1198
H -2.6696 0.2692 0.7338
C -1.6409 2.4530 -2.3649
H -0.6778 2.2384 -2.8200
H -1.5668 3.3748 -1.7942
S 2.6077 0.2326 1.9581
H 1.7454 1.2029 1.6255
O 0.5181 -1.3315 -0.1247
C -1.7004 -0.0293 0.3380
SMILES: COC(=O)C/N=C(/CS)OC

22
C6H11NO3S
S 2.0420 -2.5790 0.4624
H -4.0320 0.9763 0.2675
H 3.3723 1.5772 -2.3174
N 0.8281 0.7265 0.1946
C -1.5475 0.2256 0.5883
H -3.9945 -0.7337 0.7275
H 1.7829 2.1652 -1.7446
H 3.0521 1.7951 -0.5703
H 1.0877 -1.9783 -1.6747
C 1.2804 -0.1594 -0.5912
C -3.8268 0.2817 1.0772
H -0.1825 1.0787 1.9688
O -2.4765 0.4352 1.5308
H -0.0490 -1.8221 -0.3380
C -0.1550 0.3363 1.1753
C 2.6278 1.5149 -1.5315
H -4.4486 0.4988 1.9376
O -1.8026 -0.0491 -0.5554
O 2.2100 0.1503 -1.5134
C 0.9698 -1.6258 -0.6549
H 0.0661 -0.6267 1.6503
H 3.1960 -2.1878 -0.0888
SMILES: COC(=O)C/N=C(\CS)OC